One bond to hydrogen stretched or pressed, calculated positions (bohr) and forces (hartree/bohr, ±0.00018). Atoms in the order of the SMILES, hydrogens last

| molecule | bond | relaxed length (bohr) | length (bohr) | force on H, away from its neighbour (hartree/bohr) | energy above the relaxed shape (hartree) |
| --- | --- | --- | --- | --- | --- |
| C#CCCC(=O)/C=C(\O)CC(=O)O | C4–H18 | 2.065 | 1.818 | 0.1220 | 0.0132 |
| CC(=O)NC[C@H](F)P(C)C | C9–H20 | 2.058 | 1.893 | 0.0727 | 0.0055 |
| CC(C)(C)CC(=O)OC(=O)CO | C11–H24 | 2.062 | 2.475 | -0.0751 | 0.0191 |

**C#CCCC(=O)/C=C(\O)CC(=O)O**

23
positions, forces
C -8.332 0.361 6.047 -0.0002 -0.0001 0.0000
C -6.190 0.830 5.434 0.0005 -0.0001 -0.0002
C -3.604 1.369 4.629 0.0002 0.0019 0.0003
C -3.103 0.383 1.971 0.0182 0.1139 0.0041
C -0.441 0.893 1.092 -0.0003 0.0027 0.0002
O 1.097 1.929 2.513 0.0009 0.0001 0.0001
C 0.230 0.124 -1.444 0.0003 -0.0005 0.0000
C 2.603 0.517 -2.338 -0.0002 0.0001 0.0002
O 4.410 1.607 -0.991 0.0001 0.0001 0.0002
C 3.445 -0.196 -4.936 -0.0001 0.0000 -0.0005
C 5.631 -2.035 -4.920 0.0004 -0.0001 -0.0002
O 7.475 -1.874 -6.229 -0.0002 0.0001 0.0002
O 5.230 -3.952 -3.298 -0.0004 0.0003 0.0002
H -10.213 -0.043 6.612 -0.0002 0.0000 0.0000
H -2.270 0.520 5.949 -0.0002 0.0000 -0.0003
H -3.265 3.398 4.690 0.0001 0.0000 0.0005
H -4.413 1.228 0.619 0.0005 0.0023 0.0001
H -3.391 -1.410 1.888 -0.0195 -0.1203 -0.0049
H -1.155 -0.785 -2.630 -0.0002 0.0000 -0.0001
H 3.647 1.998 0.676 -0.0001 0.0000 0.0000
H 4.067 1.478 -5.955 0.0000 -0.0003 0.0002
H 1.886 -1.064 -5.960 0.0001 0.0000 0.0000
H 6.694 -5.035 -3.404 0.0002 -0.0002 -0.0001

**CC(=O)NC[C@H](F)P(C)C**

23
positions, forces
C 0.604 -1.688 7.397 0.0001 -0.0001 -0.0003
C 0.427 -2.347 4.630 -0.0001 -0.0002 0.0006
O 1.706 -4.012 3.684 0.0003 -0.0002 -0.0003
N -1.287 -1.001 3.263 -0.0004 0.0004 0.0006
C -1.459 -1.325 0.557 0.0000 0.0003 -0.0005
C 0.521 0.198 -0.843 -0.0003 -0.0002 -0.0005
F 0.169 2.754 -0.204 0.0001 0.0000 -0.0001
P 0.446 -0.322 -4.303 -0.0001 -0.0010 -0.0001
C 2.790 2.063 -5.211 0.0143 -0.0613 -0.0288
C -2.460 1.409 -5.084 0.0004 0.0004 0.0006
H -0.664 -0.170 7.952 -0.0001 0.0001 0.0000
H 2.542 -1.150 7.817 0.0000 0.0000 0.0000
H 0.167 -3.371 8.492 0.0000 0.0000 0.0000
H -2.037 0.560 4.035 0.0002 -0.0003 -0.0002
H -3.343 -0.758 -0.050 0.0002 0.0000 0.0000
H -1.188 -3.318 0.129 0.0000 0.0001 0.0001
H 2.394 -0.330 -0.159 0.0002 0.0000 0.0001
H 2.788 2.241 -7.262 0.0004 -0.0013 -0.0003
H 4.665 1.445 -4.630 0.0002 -0.0012 -0.0006
H 2.416 3.750 -4.438 -0.0149 0.0645 0.0301
H -2.531 1.650 -7.127 -0.0001 0.0001 -0.0002
H -4.113 0.317 -4.531 -0.0001 0.0000 0.0001
H -2.520 3.259 -4.182 -0.0001 -0.0004 -0.0003

**CC(C)(C)CC(=O)OC(=O)CO**

26
positions, forces
C 2.849 0.135 -2.698 -0.0003 0.0001 -0.0006
C 2.415 1.366 -0.127 -0.0004 -0.0002 0.0006
C 2.575 -0.628 1.954 -0.0002 0.0000 -0.0007
C 4.435 3.380 0.316 -0.0004 0.0000 -0.0006
C -0.167 2.734 -0.064 0.0005 0.0002 0.0000
C -2.383 1.012 -0.433 0.0003 0.0002 0.0006
O -3.305 0.431 -2.432 0.0001 0.0000 -0.0007
O -3.305 0.174 1.816 0.0001 -0.0007 -0.0004
C -5.278 -1.580 1.831 -0.0021 -0.0002 -0.0047
O -7.047 -1.195 3.160 -0.0006 -0.0001 0.0014
C -4.976 -3.992 0.305 -0.0421 0.0012 -0.0475
O -2.580 -4.451 -0.718 -0.0064 0.0004 0.0004
H 4.723 -0.718 -2.756 0.0001 0.0000 0.0000
H 2.724 1.522 -4.218 0.0000 -0.0003 0.0003
H 1.474 -1.349 -3.078 0.0002 0.0002 0.0001
H 4.462 -1.452 1.977 0.0002 -0.0001 0.0001
H 1.221 -2.151 1.656 0.0003 0.0002 0.0000
H 2.215 0.205 3.804 -0.0001 0.0001 0.0003
H 4.353 4.841 -1.136 0.0001 -0.0002 0.0002
H 6.310 2.529 0.264 0.0002 -0.0001 0.0000
H 4.189 4.279 2.153 0.0000 0.0002 0.0003
H -0.224 4.123 -1.582 -0.0001 0.0000 -0.0001
H -0.373 3.698 1.743 0.0000 0.0000 0.0000
H -6.755 -3.945 -1.415 0.0529 -0.0011 0.0533
H -5.406 -5.522 1.610 -0.0025 -0.0005 -0.0028
H -2.442 -3.439 -2.220 0.0002 0.0006 0.0004